**Electron affinities of radicals, calculated (gas phase, 298.15 K, ±1.8 kJ/mol)**

radical: anion | electron affinity (kJ/mol)
- [C]#CCCOO: [C-]#CCCOO | 331
- C#CCCO[O]: C#CCCO[O-] | 148
- C=C(C)CO[O]: C=C(C)CO[O-] | 137
- C=CCCO[O]: C=CCCO[O-] | 134
- C=CCO[O]: C=CCO[O-] | 131
- [CH2]C(=O)COO: [CH2-]C(=O)COO | 246
- CC(=O)CO[O]: CC(=O)CO[O-] | 180
- [CH2]C(=O)NCOO: [CH2-]C(=O)NCOO | 220
- CC(=O)[N]COO: CC(=O)[N-]COO | 317
- CC(=O)NCO[O]: CC(=O)NCO[O-] | 186